Electron affinities of radicals, computed (isolated molecules, 298.15 K, from a machine-learned potential, ±0.6 kcal/mol)

| radical | anion | electron affinity (kcal/mol) |
| --- | --- | --- |
| CCC=CC([O])=O | CCC=CC(=O)[O-] | 77.1 |
| [CH2]S(=O)(=O)OC(C)c1ccc(C(F)(F)F)cc1 | [CH2-]S(=O)(=O)OC(C)c1ccc(C(F)(F)F)cc1 | 61.4 |
| O=C([N]C[N+](=O)[O-])C(Cl)CCc1ccccc1 | O=C([N-]C[N+](=O)[O-])C(Cl)CCc1ccccc1 | 89.7 |
| O=C(NC[N+](=O)[O-])[C](Cl)CCc1ccccc1 | O=C(NC[N+](=O)[O-])[C-](Cl)CCc1ccccc1 | 51.9 |
| COc1ccc([C]2CNC2=O)cc1 | COc1ccc([C-]2CNC2=O)cc1 | 40.5 |
| COc1ccc(C2C[N]C2=O)cc1 | COc1ccc(C2C[N-]C2=O)cc1 | 67.1 |
| COc1ccnc([NH])c1 | COc1ccnc([NH-])c1 | 46.9 |
| [NH]C(=N)CF | N=C([NH-])CF | 52.2 |
| CN(C)c1ncccc1[S] | CN(C)c1ncccc1[S-] | 54.5 |
| [O]C(=O)C1CCC(c2ccccc2)CC1 | O=C([O-])C1CCC(c2ccccc2)CC1 | 81.2 |
| O=C(O)[C]1CCC(c2ccccc2)CC1 | O=C(O)[C-]1CCC(c2ccccc2)CC1 | 38.9 |
| [CH2]C(=O)C1CCCC(Cc2ccccc2)O1 | [CH2-]C(=O)C1CCCC(Cc2ccccc2)O1 | 46.7 |